## Computed dissociation curves of O=C[O-] and C, O···H (isolated molecules, molecules kept rigid in the shapes that they have in contact, zero with the same shapes far apart, ±0.4 kJ/mol)

| distance (Å) | energy (kJ/mol) |
| --- | --- |
| 1.92 | -7 |
| 2.12 | -13 |
| 2.32 | -14 |
| 2.52 | -13 |
| 2.72 | -12 |
| 3.02 | -9 |
| 3.32 | -7 |
| 3.82 | -5 |
| 4.32 | -3 |
| 5.32 | -1 |
| 6.32 | -1 |
| 8.32 | 0 |